Effects of one substituent, calculated (gas phase, 298.15 K, ±2 kJ/mol)

Bond dissociation enthalpy

substituent: molecule | product | bond dissociation enthalpy (kJ/mol)
ethynyl: C#CCC(=O)OCC=C | C#C[CH2] + C=CCO[C]=O | 333
4-aminophenyl: C=CCOC(=O)Cc1ccc(N)cc1 | C=CCO[C]=O + [CH2]c1ccc(N)cc1 | 337
silyl: C=CCOC(=O)C[SiH3] | C=CCO[C]=O + [CH2][SiH3] | 386
benzyl: C=CCOC(=O)CCc1ccccc1 | C=CCO[C]=O + [CH2]Cc1ccccc1 | 395
hydroxymethyl: C=CCOC(=O)CCO | C=CCO[C]=O + [CH2]CO | 401

substituent: molecule | product | bond dissociation enthalpy (kJ/mol)
amino: CC(=O)CNC(=O)NCN | CC(=O)C[N]C(=O)NCN + [H] | 430
methylsulfonyl: CC(=O)CNC(=O)NCS(C)(=O)=O | CC(=O)C[N]C(=O)NCS(C)(=O)=O + [H] | 438
formyl: CC(=O)CNC(=O)NCC=O | CC(=O)C[N]C(=O)NCC=O + [H] | 438
dimethylamino: CC(=O)CNC(=O)NCN(C)C | CC(=O)C[N]C(=O)NCN(C)C + [H] | 442
cyano: CC(=O)CNC(=O)NCC#N | CC(=O)C[N]C(=O)NCC#N + [H] | 443

Proton affinity

substituent: molecule | product | proton affinity (kJ/mol)
nitro: O=C(S)C(=O)[N+](=O)[O-] | O=C(C(=[OH+])S)[N+](=O)[O-] | 736
mercapto: O=C(S)C(=O)S | O=C(S)C(=[OH+])S | 756
H: O=CC(=O)S | O=CC(=[OH+])S | 760
vinyl: C=CC(=O)C(=O)S | C=CC(=O)C(=[OH+])S | 793
4-methoxyphenyl: COc1ccc(C(=O)C(=O)S)cc1 | COc1ccc(C(=O)C(=[OH+])S)cc1 | 830